Isomers (computed, isolated molecules, 298.15 K)

C9H17N (±0.2 kcal/mol):

isomer: ΔH relative to the lowest isomer listed (kcal/mol)
CCC/C(=N/C)C1CCC1: 0.9
CCC/C(=N\C)C1CCC1: 0.0

C12H22O2 (±0.2 kcal/mol):

CO[C@H]1CC[C@@H](C=O)C[C@@H]1C(C)(C)C: 1.8
CO[C@H]1CC[C@H](C=O)C[C@@H]1C(C)(C)C: 1.5
CO[C@H]1CC[C@@H](C=O)C[C@H]1C(C)(C)C: 0.4
CO[C@H]1CC[C@H](C=O)C[C@H]1C(C)(C)C: 0.0

C12H20N4O4S (±0.3 kcal/mol):

CN(C)[C@H]1C[C@H](C(=O)O)C[C@@H](S(=O)(=O)c2cc[nH]c2N)N1: 1.9
CN(C)[C@H]1C[C@@H](C(=O)O)C[C@@H](S(=O)(=O)c2cc[nH]c2N)N1: 1.0
CN(C)[C@H]1C[C@@H](C(=O)O)C[C@H](S(=O)(=O)c2cc[nH]c2N)N1: 0.7
CN(C)[C@H]1C[C@H](C(=O)O)C[C@H](S(=O)(=O)c2cc[nH]c2N)N1: 0.0

C8H11ClS (±0.2 kcal/mol):

C=C[C@H](Cl)S/C=C\C1CC1: 0.0
C=C[C@H](Cl)S/C=C/C1CC1: 0.0

C14H13N3 (±0.7 kcal/mol):

C=C[C@H](N/C=C/CC#N)c1ccc(C#N)cc1: 22.2
C(=C\[C@H]1Cc2ccncc2C1)/c1cncnc1: 0.0

C15H19BrN2O2S (±0.3 kcal/mol):

O=C(C[C@]1(Br)CS[C@]2(NO)CNCC[C@@H]12)c1ccccc1: 0.3
O=C(C[C@]1(Br)CS[C@]2(NO)CNCC[C@H]12)c1ccccc1: 0.2
O=C(C[C@]1(Br)CS[C@@]2(NO)CNCC[C@@H]12)c1ccccc1: 0.0
O=C(C[C@]1(Br)CS[C@@]2(NO)CNCC[C@H]12)c1ccccc1: 0.0

C14H27N4O3PS (±0.3 kcal/mol):

CP(C)[C@H]1CC[C@@H](NC(=O)N[C@H]2CCCCN2)SC[C@H]1[N+](=O)[O-]: 3.0
CP(C)[C@H]1CC[C@H](NC(=O)N[C@@H]2CCCCN2)SC[C@H]1[N+](=O)[O-]: 0.7
CP(C)[C@H]1CC[C@H](NC(=O)N[C@@H]2CCCCN2)SC[C@@H]1[N+](=O)[O-]: 0.5
CP(C)[C@H]1CC[C@H](NC(=O)N[C@H]2CCCCN2)SC[C@@H]1[N+](=O)[O-]: 0.0

C5H9NS2 (±0.18 kcal/mol):

C1C[C@H]2SCS[C@@H]2N1: 9.1
C1C[C@H]2SCS[C@H]2N1: 0.0